**Calculated reaction thermochemistry (isolated molecules, 298.15 K, machine-learned potential, ±3 kJ/mol)**

| reaction | heat of reaction (kJ/mol) | ΔG (kJ/mol) |
| --- | --- | --- |
| O=C1CC([N+](=O)[O-])CN1Br + ClCl (chlorine) ⇌ O=C1C(Cl)C([N+](=O)[O-])CN1Br + Cl (hydrogen chloride) | -101.1 | -98.9 |